Computed reaction energies (gas phase, 298.15 K, machine-learned potential, ±2 kJ/mol):

reaction: type; reaction enthalpy (kJ/mol)
Cc1n[nH]cc1Cl + ClCl → Cc1n[nH]c(Cl)c1Cl + Cl: chlorination of the aromatic ring; -108